Calculated bond strengths of C[Si](C)(C)CC(N)=O (isolated molecules, 298.15 K, from a machine-learned potential, ±0.5 kcal/mol):

{"bond": "C-C", "radicals_formed": "[CH2][Si](C)(C)C + N[C]=O", "bond_dissociation_enthalpy_kcal_per_mol": 87.7}
{"bond": "C-Si", "radicals_formed": "C[Si](C)C + [CH2]C(N)=O", "bond_dissociation_enthalpy_kcal_per_mol": 90.2}
{"bond": "C-Si", "radicals_formed": "[CH3] + C[Si](C)CC(N)=O", "bond_dissociation_enthalpy_kcal_per_mol": 92.7}
{"bond": "C-H", "radicals_formed": "C[Si](C)(C)[CH]C(N)=O + [H]", "bond_dissociation_enthalpy_kcal_per_mol": 96.2}
{"bond": "C-N", "radicals_formed": "C[Si](C)(C)C[C]=O + [NH2]", "bond_dissociation_enthalpy_kcal_per_mol": 97.5}
{"bond": "C-H", "radicals_formed": "[CH2][Si](C)(C)CC(N)=O + [H]", "bond_dissociation_enthalpy_kcal_per_mol": 101.3}
{"bond": "N-H", "radicals_formed": "C[Si](C)(C)CC([NH])=O + [H]", "bond_dissociation_enthalpy_kcal_per_mol": 110.9}